Conformers (computed, gas phase, atoms numbered as in the SMILES, hydrogens last, machine-learned potential, ±0.1 kcal/mol)

[N-]=[N+]=CC(=O)C[C@H]1CO1:

{"conformer": "1", "shape": "N2-C3-C4-O5 -1°; C3-C4-C6-C7 -95°; C4-C6-C7-C8 -28°", "energy_above_the_lowest_kcal_per_mol": 0.00}
{"conformer": "2", "shape": "N2-C3-C4-O5 179°; C3-C4-C6-C7 88°; C4-C6-C7-C8 -145°", "energy_above_the_lowest_kcal_per_mol": 0.42}
{"conformer": "3", "shape": "N2-C3-C4-O5 -180°; C3-C4-C6-C7 -179°; C4-C6-C7-C8 95°", "energy_above_the_lowest_kcal_per_mol": 1.23}
{"conformer": "4", "shape": "N2-C3-C4-O5 -178°; C3-C4-C6-C7 -97°; C4-C6-C7-C8 97°", "energy_above_the_lowest_kcal_per_mol": 1.57}

C1CO[C@H](SC2CNCNC2)C1:

{"conformer": "1", "shape": "O3-C4-S5-C6 57°; C4-S5-C6-C7 146°; S5 on C6 equatorial", "energy_above_the_lowest_kcal_per_mol": 0.00}
{"conformer": "2", "shape": "O3-C4-S5-C6 58°; C4-S5-C6-C7 43°; S5 on C6 equatorial", "energy_above_the_lowest_kcal_per_mol": 0.36}
{"conformer": "3", "shape": "O3-C4-S5-C6 -66°; C4-S5-C6-C7 85°; S5 on C6 equatorial", "energy_above_the_lowest_kcal_per_mol": 2.30}
{"conformer": "4", "shape": "O3-C4-S5-C6 -54°; C4-S5-C6-C7 -143°; S5 on C6 equatorial", "energy_above_the_lowest_kcal_per_mol": 2.38}
{"conformer": "5", "shape": "O3-C4-S5-C6 165°; C4-S5-C6-C7 156°; S5 on C6 equatorial", "energy_above_the_lowest_kcal_per_mol": 3.06}